**Calculated electron affinities of radicals (isolated molecules, 298.15 K, ±0.5 kcal/mol)**

radical	anion	electron affinity (kcal/mol)
CN(C)C[N]c1cccc(C(C)(C)C)c1	CN(C)C[N-]c1cccc(C(C)(C)C)c1	41.0
CCSc1nonc1[O]	CCSc1nonc1[O-]	73.7